Calculated bond dissociation enthalpies (gas phase, 298.15 K, from a machine-learned potential, ±0.03 eV)

**CCc1ccc2ccc(C(C)(C)C)cc2n1**

bond: radicals formed, bond dissociation enthalpy (eV)
C-C: [CH3] + [CH2]c1ccc2ccc(C(C)(C)C)cc2n1, 3.402
C-C: [CH2]C + CC(C)(C)c1ccc2cc[c]nc2c1, 4.241
C-C: CCc1ccc2cc[c]cc2n1 + C[C](C)C, 4.291
C-C: CCc1ccc2ccc([C](C)C)cc2n1 + [CH3], 3.272
C-H: [CH2]Cc1ccc2ccc(C(C)(C)C)cc2n1 + [H], 4.408
C-H: C[CH]c1ccc2ccc(C(C)(C)C)cc2n1 + [H], 3.763
C-H: CCc1[c]cc2ccc(C(C)(C)C)cc2n1 + [H], 4.887
C-H: CCc1c[c]c2ccc(C(C)(C)C)cc2n1 + [H], 4.861
C-H: CCc1ccc2[c]cc(C(C)(C)C)cc2n1 + [H], 4.875
C-H: CCc1ccc2c[c]c(C(C)(C)C)cc2n1 + [H], 4.838
C-H: [CH2]C(C)(C)c1ccc2ccc(CC)nc2c1 + [H], 4.422
C-H: CCc1ccc2ccc(C(C)(C)C)[c]c2n1 + [H], 4.924

**CCc1ccc2ccc(C(C)=O)nc2c1**

C-C: [CH3] + [CH2]c1ccc2ccc(C(C)=O)nc2c1, 3.344
C-C: [CH2]C + CC(=O)c1ccc2cc[c]cc2n1, 4.463
C-C: CCc1ccc2cc[c]nc2c1 + C[C]=O, 4.040
C-C: CCc1ccc2ccc([C]=O)nc2c1 + [CH3], 3.840
C-H: [CH2]Cc1ccc2ccc(C(C)=O)nc2c1 + [H], 4.407
C-H: C[CH]c1ccc2ccc(C(C)=O)nc2c1 + [H], 3.749
C-H: CCc1[c]cc2ccc(C(C)=O)nc2c1 + [H], 4.889
C-H: CCc1c[c]c2ccc(C(C)=O)nc2c1 + [H], 4.896
C-H: CCc1ccc2[c]cc(C(C)=O)nc2c1 + [H], 4.870
C-H: CCc1ccc2c[c]c(C(C)=O)nc2c1 + [H], 4.993
C-H: [CH2]C(=O)c1ccc2ccc(CC)cc2n1 + [H], 4.144
C-H: CCc1[c]c2nc(C(C)=O)ccc2cc1 + [H], 4.980

**CCc1ccc2ccc(C(F)(F)F)cc2n1**

C-C: [CH3] + [CH2]c1ccc2ccc(C(F)(F)F)cc2n1, 3.415
C-C: [CH2]C + FC(F)(F)c1ccc2cc[c]nc2c1, 4.278
C-C: CCc1ccc2cc[c]cc2n1 + F[C](F)F, 4.792
C-F: CCc1ccc2ccc([C](F)F)cc2n1 + [F], 5.129
C-H: [CH2]Cc1ccc2ccc(C(F)(F)F)cc2n1 + [H], 4.413
C-H: C[CH]c1ccc2ccc(C(F)(F)F)cc2n1 + [H], 3.766
C-H: CCc1[c]cc2ccc(C(F)(F)F)cc2n1 + [H], 4.895
C-H: CCc1c[c]c2ccc(C(F)(F)F)cc2n1 + [H], 4.879
C-H: CCc1ccc2[c]cc(C(F)(F)F)cc2n1 + [H], 4.913
C-H: CCc1ccc2c[c]c(C(F)(F)F)cc2n1 + [H], 4.965
C-H: CCc1ccc2ccc(C(F)(F)F)[c]c2n1 + [H], 5.049

**CCc1ccc2ccc(C(F)(F)F)nc2c1**

C-C: [CH3] + [CH2]c1ccc2ccc(C(F)(F)F)nc2c1, 3.347
C-C: [CH2]C + FC(F)(F)c1ccc2cc[c]cc2n1, 4.468
C-C: CCc1ccc2cc[c]nc2c1 + F[C](F)F, 4.463
C-F: CCc1ccc2ccc([C](F)F)nc2c1 + [F], 5.110
C-H: [CH2]Cc1ccc2ccc(C(F)(F)F)nc2c1 + [H], 4.406
C-H: C[CH]c1ccc2ccc(C(F)(F)F)nc2c1 + [H], 3.753
C-H: CCc1[c]cc2ccc(C(F)(F)F)nc2c1 + [H], 4.893
C-H: CCc1c[c]c2ccc(C(F)(F)F)nc2c1 + [H], 4.900
C-H: CCc1ccc2[c]cc(C(F)(F)F)nc2c1 + [H], 4.899
C-H: CCc1ccc2c[c]c(C(F)(F)F)nc2c1 + [H], 4.965
C-H: CCc1[c]c2nc(C(F)(F)F)ccc2cc1 + [H], 4.996

**CCc1ccc2ccc(C(N)=O)cc2n1**

C-C: [CH3] + [CH2]c1ccc2ccc(C(N)=O)cc2n1, 3.408
C-C: [CH2]C + NC(=O)c1ccc2cc[c]nc2c1, 4.266
C-C: CCc1ccc2cc[c]cc2n1 + N[C]=O, 4.375
C-N: CCc1ccc2ccc([C]=O)cc2n1 + [NH2], 4.266
C-H: [CH2]Cc1ccc2ccc(C(N)=O)cc2n1 + [H], 4.410
C-H: C[CH]c1ccc2ccc(C(N)=O)cc2n1 + [H], 3.765
C-H: CCc1[c]cc2ccc(C(N)=O)cc2n1 + [H], 4.892
C-H: CCc1c[c]c2ccc(C(N)=O)cc2n1 + [H], 4.875
C-H: CCc1ccc2[c]cc(C(N)=O)cc2n1 + [H], 4.896
C-H: CCc1ccc2c[c]c(C(N)=O)cc2n1 + [H], 4.870
N-H: CCc1ccc2ccc(C([NH])=O)cc2n1 + [H], 4.805
C-H: CCc1ccc2ccc(C(N)=O)[c]c2n1 + [H], 4.896

**CCc1ccc2ccc(C(N)=O)nc2c1**

C-C: [CH3] + [CH2]c1ccc2ccc(C(N)=O)nc2c1, 3.343
C-C: [CH2]C + NC(=O)c1ccc2cc[c]cc2n1, 4.464
C-C: CCc1ccc2cc[c]nc2c1 + N[C]=O, 4.293
C-N: CCc1ccc2ccc([C]=O)nc2c1 + [NH2], 4.542
C-H: [CH2]Cc1ccc2ccc(C(N)=O)nc2c1 + [H], 4.407
C-H: C[CH]c1ccc2ccc(C(N)=O)nc2c1 + [H], 3.774
C-H: CCc1[c]cc2ccc(C(N)=O)nc2c1 + [H], 4.892
C-H: CCc1c[c]c2ccc(C(N)=O)nc2c1 + [H], 4.898
C-H: CCc1ccc2[c]cc(C(N)=O)nc2c1 + [H], 4.880
C-H: CCc1ccc2c[c]c(C(N)=O)nc2c1 + [H], 5.017
N-H: CCc1ccc2ccc(C([NH])=O)nc2c1 + [H], 5.027
C-H: CCc1[c]c2nc(C(N)=O)ccc2cc1 + [H], 4.974

**CCc1ccc2ccc(C)cc2n1**

C-C: [CH3] + [CH2]c1ccc2ccc(C)cc2n1, 3.404
C-C: [CH2]C + Cc1ccc2cc[c]nc2c1, 4.243
C-C: CCc1ccc2cc[c]cc2n1 + [CH3], 4.494
C-H: [CH2]Cc1ccc2ccc(C)cc2n1 + [H], 4.408
C-H: C[CH]c1ccc2ccc(C)cc2n1 + [H], 3.766
C-H: CCc1[c]cc2ccc(C)cc2n1 + [H], 4.889
C-H: CCc1c[c]c2ccc(C)cc2n1 + [H], 4.862
C-H: CCc1ccc2[c]cc(C)cc2n1 + [H], 4.883
C-H: CCc1ccc2c[c]c(C)cc2n1 + [H], 4.892
C-H: [CH2]c1ccc2ccc(CC)nc2c1 + [H], 3.867
C-H: CCc1ccc2ccc(C)[c]c2n1 + [H], 4.979

**CCc1ccc2ccc(C)nc2c1**

C-C: [CH3] + [CH2]c1ccc2ccc(C)nc2c1, 3.338
C-C: [CH2]C + Cc1ccc2cc[c]cc2n1, 4.445
C-C: CCc1ccc2cc[c]nc2c1 + [CH3], 4.291
C-H: [CH2]Cc1ccc2ccc(C)nc2c1 + [H], 4.404
C-H: C[CH]c1ccc2ccc(C)nc2c1 + [H], 3.751
C-H: CCc1[c]cc2ccc(C)nc2c1 + [H], 4.888
C-H: CCc1c[c]c2ccc(C)nc2c1 + [H], 4.882
C-H: CCc1ccc2[c]cc(C)nc2c1 + [H], 4.863
C-H: CCc1ccc2c[c]c(C)nc2c1 + [H], 4.886
C-H: [CH2]c1ccc2ccc(CC)cc2n1 + [H], 3.932
C-H: CCc1[c]c2nc(C)ccc2cc1 + [H], 4.976